# Effects of one substituent, calculated (isolated molecules, 298.15 K, from a machine-learned potential, ±0.02 eV)

## Bond dissociation enthalpy

| substituent | molecule | product | bond dissociation enthalpy (eV) |
| --- | --- | --- | --- |
| methylthio | CSC(C)(C)Cc1ccccc1 | [CH2]C(C)(Cc1ccccc1)SC + [H] | 4.369 |
| isopropyl | CC(C)C(C)(C)Cc1ccccc1 | [CH2]C(C)(Cc1ccccc1)C(C)C + [H] | 4.407 |
| hydroxymethyl | CC(C)(CO)Cc1ccccc1 | [CH2]C(C)(CO)Cc1ccccc1 + [H] | 4.409 |
| carboxy | CC(C)(Cc1ccccc1)C(=O)O | [CH2]C(C)(Cc1ccccc1)C(=O)O + [H] | 4.437 |
| hydroxy | CC(C)(O)Cc1ccccc1 | [CH2]C(C)(O)Cc1ccccc1 + [H] | 4.460 |
| nitro | CC(C)(Cc1ccccc1)[N+](=O)[O-] | [CH2]C(C)(Cc1ccccc1)[N+](=O)[O-] + [H] | 4.466 |
| trifluoromethyl | CC(C)(Cc1ccccc1)C(F)(F)F | [CH2]C(C)(Cc1ccccc1)C(F)(F)F + [H] | 4.467 |
| ethynyl | C#CC(C)(C)Cc1ccccc1 | C#CC([CH2])(C)Cc1ccccc1 + [H] | 4.476 |

| substituent | molecule | product | bond dissociation enthalpy (eV) |
| --- | --- | --- | --- |
| trimethylsilyl | C[Si](C)(C)CCO | [CH2]C[Si](C)(C)C + [OH] | 3.976 |
| isopropyl | CC(C)CCO | [CH2]CC(C)C + [OH] | 4.067 |
| allyl | C=CCCCO | [CH2]CCC=C + [OH] | 4.105 |
| fluoromethyl | OCCCF | [OH] + [CH2]CCF | 4.109 |
| cyanomethyl | N#CCCCO | [CH2]CCC#N + [OH] | 4.133 |
| 4-pyridyl | OCCc1ccncc1 | [OH] + [CH2]Cc1ccncc1 | 4.135 |
| 4-methoxyphenyl | COc1ccc(CCO)cc1 | [CH2]Cc1ccc(OC)cc1 + [OH] | 4.159 |
| propynyl | CC#CCCO | [CH2]CC#CC + [OH] | 4.171 |

## Deprotonation enthalpy

| substituent | molecule | product | deprotonation enthalpy (eV) |
| --- | --- | --- | --- |
| formyl | NCc1cccc(OCC=O)c1 | NCc1cccc(O[CH-]C=O)c1 | 15.201 |
| nitro | NCc1cccc(OC[N+](=O)[O-])c1 | NCc1cccc(O[CH-][N+](=O)[O-])c1 | 15.234 |
| acetyl | CC(=O)COc1cccc(CN)c1 | CC(=O)[CH-]Oc1cccc(CN)c1 | 15.471 |
| methylsulfonyl | CS(=O)(=O)COc1cccc(CN)c1 | CS(=O)(=O)[CH-]Oc1cccc(CN)c1 | 15.507 |
| carboxy | NCc1cccc(OCC(=O)O)c1 | NCc1cccc(O[CH-]C(=O)O)c1 | 15.565 |
| cyano | N#CCOc1cccc(CN)c1 | N#C[CH-]Oc1cccc(CN)c1 | 15.745 |
| methoxycarbonyl | COC(=O)COc1cccc(CN)c1 | COC(=O)[CH-]Oc1cccc(CN)c1 | 15.746 |
| carbamoyl | NCc1cccc(OCC(N)=O)c1 | NCc1cccc(O[CH-]C(N)=O)c1 | 15.947 |